## Computed geometry (isolated molecules, Å, at the energy minimum)

31
C15H15Cl
C 3.23 -0.46 -0.75
C -2.44 -0.13 -1.52
H -3.44 -1.79 -2.44
Cl 4.03 -3.01 -1.31
C -3.64 -1.83 -0.31
H -0.19 2.62 2.04
C 1.77 1.73 1.99
H 1.93 -2.18 -0.68
C -3.32 -1.20 0.89
C -2.56 -0.03 0.88
C 2.29 0.44 0.02
H -2.10 0.28 -2.46
H 3.10 -0.31 -1.82
C -3.20 -1.30 -1.51
H -2.31 0.45 1.81
C 0.50 2.00 1.48
C 2.66 0.95 1.26
C -1.26 1.76 -0.32
C 1.02 0.72 -0.48
H -1.18 2.14 -1.34
H 0.73 0.32 -1.45
H -4.23 -2.74 -0.30
H 2.05 2.13 2.95
H 3.64 0.74 1.66
C -2.11 0.51 -0.33
H 3.10 -2.10 0.65
H -3.66 -1.60 1.83
H -1.75 2.53 0.27
H 4.27 -0.23 -0.51
C 0.12 1.50 0.23
C 2.94 -1.91 -0.41

Structure: ClCCc1cccc(Cc2ccccc2)c1

31
C15H15Cl
H -0.18 -0.96 -3.47
H 1.21 1.25 1.13
C -0.93 1.22 1.06
C 1.95 -1.04 -3.27
H 1.31 -1.39 0.52
C -2.09 1.12 1.83
C 0.40 -1.17 -1.41
H -1.00 -1.37 0.18
H -0.72 0.78 4.92
C 2.77 -1.29 -1.04
C -0.78 0.90 3.85
Cl 4.10 -1.43 0.06
H -0.00 1.48 -0.84
H -2.93 0.89 3.79
C -2.02 0.96 3.21
C 3.03 -1.16 -2.40
H -1.55 2.29 -0.68
C -1.71 0.20 -1.12
C 0.65 -1.05 -2.78
H 1.35 0.97 3.58
H -2.74 0.13 -0.76
C -1.01 1.38 -0.43
H -1.60 -1.93 -1.37
H 2.13 -0.95 -4.33
H -1.77 0.40 -2.19
H -3.06 1.17 1.35
C 0.38 1.01 3.09
C 1.48 -1.30 -0.55
C -1.01 -1.14 -0.89
H 4.04 -1.16 -2.77
C 0.31 1.17 1.71

Structure: Clc1cccc(CCCc2ccccc2)c1

22
C9H9F3S
H 0.34 -1.69 -1.40
F 2.32 -1.37 -3.07
H 2.24 -0.22 -0.72
H -0.20 -1.52 3.30
H -0.53 -0.30 -2.02
F 1.26 0.36 -3.78
C -0.49 -0.90 2.47
C 2.08 -0.08 -2.81
C -1.26 0.68 0.33
H 0.67 -2.00 1.04
H -2.99 2.24 3.10
C 0.18 -0.63 -1.26
S -2.87 2.31 1.77
H -1.75 0.36 3.67
F 3.24 0.57 -2.95
H -1.57 1.30 -0.51
C -0.39 -0.38 0.11
C -0.00 -1.17 1.19
C -1.37 0.16 2.68
H 1.36 1.19 -1.31
C -1.76 0.96 1.60
C 1.50 0.12 -1.44

Structure: FC(F)(F)CCc1cccc(S)c1

21
C9H8ClF3
C -0.91 0.71 1.23
C -0.57 0.42 -1.50
F -0.38 0.00 3.41
H -2.58 1.16 -1.67
F -2.33 0.86 3.10
C 0.48 0.08 -0.64
H 2.60 -0.20 -0.55
H 1.53 -2.44 -0.32
H 1.96 -0.07 -2.18
H -0.44 0.31 -2.57
F -0.59 2.12 3.08
C -1.95 1.05 0.38
H -2.88 1.42 0.78
H 1.10 -0.03 1.41
H 0.87 -2.30 -1.95
C 1.76 -0.47 -1.19
C 1.68 -1.99 -1.29
C 0.30 0.23 0.73
C -1.78 0.90 -0.99
Cl 3.19 -2.67 -1.96
C -1.05 0.92 2.71

Structure: FC(F)(F)c1cccc(CCCl)c1